# Heats of reaction (computed, isolated molecules, 298.15 K, ±4 kJ/mol)

reaction: reaction enthalpy (kJ/mol)
NC(=O)c1ccc2ccc(C(=O)O)cc2n1 + methane (C) ⇌ Cc1ccc2ccc(C(N)=O)nc2c1 + formic acid (O=CO): 36.9
NC(=O)c1ccc2ccc(C(F)(F)F)cc2n1 + chlorine (ClCl) ⇌ NC(=O)c1cc(Cl)c2ccc(C(F)(F)F)cc2n1 + hydrogen chloride (Cl): -119.6
NC(=O)c1ccc2ccc(C3CC3)nc2c1 + hydrogen ([H][H]) ⇌ CCCc1ccc2ccc(C(N)=O)cc2n1: -142.3
NC(=O)c1ccc2ccc(C=O)nc2c1 + methanol (CO) ⇌ COC(O)c1ccc2ccc(C(N)=O)cc2n1: -47.8
NC(=O)c1ccc2ccc(CO)nc2c1 + water (O) ⇌ ammonia (N) + O=C(O)c1ccc2ccc(CO)nc2c1: 1.7
NC(=O)c1ccc2ccc(Cl)cc2n1 + methane (C) ⇌ Cc1ccc2ccc(Cl)cc2n1 + formamide (NC=O): 43.1